Relaxed molecules, calculated positions (Å). Atoms in no particular order

{"atoms": ["Si", "O", "H", "C", "C", "H", "H", "C", "C", "H", "H", "O", "H", "Cl", "H"],
 "positions": [[2.608, 1.919, -0.211], [-1.924, -0.504, -0.084], [1.927, -0.442, 0.611], [1.516, 0.465, 0.175], [-0.623, -0.729, 0.253], [1.777, 2.985, -0.799], [-2.502, -2.162, 0.991], [0.2, 0.461, -0.066], [-2.79, -1.589, 0.118], [3.658, 1.517, -1.166], [3.254, 2.407, 1.021], [-0.233, -1.754, 0.742], [-0.319, 1.304, -0.503], [-2.759, -2.697, -1.272], [-3.789, -1.182, 0.189]]}

Bonds of each atom but hydrogen, with their lengths:
Si1: C4 1.859, H6 1.474, H10 1.475, H11 1.474
O2: C5 1.363, C9 1.403
C4: Si1 1.859, H3 1.087, C8 1.338
C5: O2 1.363, C8 1.482, O12 1.201
C8: C4 1.338, C5 1.482, H13 1.082
C9: O2 1.403, H7 1.083, Cl14 1.778, H15 1.081
O12: C5 1.201
Cl14: C9 1.778

Double bonds: C4=C8, C5=O12

SMILES: O=C(/C=C/[SiH3])OCCl

Atoms in the order of the SMILES: O12, C5, C8, C4, Si1, O2, C9, Cl14

{"atoms": ["H", "C", "Cl", "H", "H", "H", "C", "H", "H", "H", "C", "C", "H", "C", "C", "C", "C", "C", "C", "C", "H", "C", "H", "H", "O", "H", "C", "C", "H", "C", "C"],
 "positions": [[4.071, -3.623, -2.804], [-0.51, 0.748, 1.097], [-5.562, 1.773, 4.101], [3.301, -2.502, -4.88], [-2.853, 2.03, 4.889], [-5.115, 0.868, 1.451], [0.807, 0.781, 1.38], [-0.595, -0.641, -0.624], [3.417, -2.717, -0.591], [1.882, -0.482, -4.714], [3.019, -2.112, -3.913], [-2.874, 1.683, 3.866], [-0.697, 1.078, -1.099], [2.289, -1.104, -1.417], [1.851, -0.469, -2.576], [3.45, -2.741, -2.745], [-1.701, 1.447, 3.167], [-4.095, 1.47, 3.234], [-0.307, 0.376, -0.36], [1.218, 0.491, -0.035], [1.387, 0.968, 2.272], [-1.734, 0.998, 1.842], [-3.011, 0.445, 0.209], [1.723, 1.312, -0.552], [1.979, -0.693, -0.154], [1.224, 0.408, -2.527], [2.224, -0.981, -3.818], [-4.157, 1.026, 1.922], [-0.749, 1.616, 3.651], [-2.973, 0.792, 1.232], [3.09, -2.244, -1.504]]}

Bonds of each atom but hydrogen, with their lengths:
C2: C7 1.347, C19 1.517, C22 1.455
Cl3: C18 1.731
C7: C2 1.347, C20 1.502, H21 1.080
C11: H4 1.080, C16 1.395, C27 1.386
C12: H5 1.080, C17 1.386, C18 1.391
C14: C15 1.392, O25 1.364, C31 1.396
C15: C14 1.392, H26 1.079, C27 1.394
C16: H1 1.080, C11 1.395, C31 1.384
C17: C12 1.386, C22 1.399, H29 1.081
C18: Cl3 1.731, C12 1.391, C28 1.386
C19: C2 1.517, H8 1.089, H13 1.091, C20 1.563
C20: C7 1.502, C19 1.563, H24 1.094, O25 1.412
C22: C2 1.455, C17 1.399, C30 1.396
O25: C14 1.364, C20 1.412
C27: H10 1.081, C11 1.386, C15 1.394
C28: H6 1.079, C18 1.386, C30 1.390
C30: C22 1.396, H23 1.081, C28 1.390
C31: H9 1.079, C14 1.396, C16 1.384

Double bond: C2=C7
Aromatic bonds: C11:C16, C11:C27, C12:C17, C12:C18, C14:C15, C14:C31, C15:C27, C16:C31, C17:C22, C18:C28, C22:C30, C28:C30

SMILES: Clc1ccc(C2=C[C@@H](Oc3ccccc3)C2)cc1

Atoms in the order of the SMILES: Cl3, C18, C12, C17, C22, C2, C7, C20, O25, C14, C15, C27, C11, C16, C31, C19, C30, C28

{"atoms": ["N", "C", "C", "O", "H", "H", "O", "H", "O", "H", "C", "C", "H", "H", "C", "H", "C", "H", "H"],
 "positions": [[-1.988, -1.084, -0.265], [-0.011, -1.92, 0.628], [-0.72, -0.92, -0.203], [0.805, 1.684, 0.927], [0.762, 3.529, -0.13], [-0.634, -2.731, 0.982], [-2.593, -0.082, -1.042], [1.083, -0.107, -0.974], [1.286, -2.306, 0.165], [1.422, -2.124, 2.278], [0.034, 0.174, -0.899], [0.989, 2.479, -0.251], [1.559, -0.544, 1.337], [1.879, 2.244, -0.821], [-0.085, 1.492, -0.18], [-3.515, -0.35, -1.031], [1.19, -1.561, 1.383], [-1.093, 1.841, 0.004], [-0.372, 0.285, -1.905]]}

Bonds of each atom but hydrogen, with their lengths:
N1: C3 1.280, O7 1.405
C2: C3 1.481, H6 1.082, O9 1.430, C17 1.463
C3: N1 1.280, C2 1.481, C11 1.500
O4: C12 1.433, C15 1.433
O7: N1 1.405, H16 0.960
O9: C2 1.430, C17 1.431
C11: C3 1.500, H8 1.089, C15 1.506, H19 1.091
C12: O4 1.433, H5 1.081, H14 1.083, C15 1.460
C15: O4 1.433, C11 1.506, C12 1.460, H18 1.082
C17: C2 1.463, O9 1.431, H10 1.083, H13 1.083

Double bond: N1=C3

SMILES: O/N=C(\C[C@@H]1CO1)[C@@H]1CO1

Atoms in the order of the SMILES: O7, N1, C3, C11, C15, C12, O4, C2, C17, O9

{"atoms": ["H", "C", "H", "C", "C", "H", "C", "N", "H", "C", "H", "C", "C", "H", "O", "H", "C", "H", "H"],
 "positions": [[-0.525, -2.451, -0.521], [1.623, -0.43, 1.722], [0.172, 1.613, 2.184], [1.01, 0.223, 0.761], [0.125, 1.392, 1.119], [-0.742, 0.486, -1.437], [-0.176, -0.445, -1.37], [0.816, 3.523, -0.247], [1.78, -1.098, -0.728], [-2.236, -1.29, -0.23], [-0.916, 1.167, 0.879], [-0.995, -1.484, -0.674], [0.51, 2.596, 0.374], [-2.738, -0.341, -0.367], [2.166, -1.019, 2.567], [1.709, 0.585, -1.224], [1.17, -0.195, -0.68], [-2.786, -2.074, 0.269], [0.03, -0.757, -2.397]]}

Bonds of each atom but hydrogen, with their lengths:
C2: C4 1.314, O15 1.164
C4: C2 1.314, C5 1.509, C17 1.509
C5: H3 1.089, C4 1.509, H11 1.092, C13 1.467
C7: H6 1.092, C12 1.495, C17 1.533, H19 1.093
N8: C13 1.157
C10: C12 1.332, H14 1.082, H18 1.080
C12: H1 1.086, C7 1.495, C10 1.332
C13: C5 1.467, N8 1.157
O15: C2 1.164
C17: C4 1.509, C7 1.533, H9 1.091, H16 1.093

Double bonds: C2=C4, C2=O15, C10=C12
Triple bond: N8#C13

SMILES: C=CCCC(=C=O)CC#N

Atoms in the order of the SMILES: C10, C12, C7, C17, C4, C2, O15, C5, C13, N8

{"atoms": ["H", "O", "C", "C", "H", "H", "O", "H", "H", "C", "H", "C", "H", "O", "C", "C", "H", "N", "H", "C", "H", "C", "C", "H"],
 "positions": [[2.435, -1.585, -2.119], [0.086, 0.332, 0.131], [1.297, 0.118, 0.695], [-0.91, 0.949, 0.952], [0.476, 2.57, -0.806], [-0.569, 4.073, -0.546], [1.569, 0.383, 1.833], [-1.333, -1.366, -0.182], [-0.248, -4.182, -0.155], [-2.224, 0.174, 0.867], [-1.967, 2.848, 1.041], [2.274, -0.455, -0.3], [2.839, 0.388, -0.704], [-3.218, 0.627, 1.401], [-0.362, 3.04, -0.312], [0.889, -2.399, -0.973], [2.972, -1.07, 0.262], [-2.185, -0.999, 0.205], [-3.027, -1.542, 0.177], [-1.123, 2.378, 0.555], [0.988, -0.597, -2.03], [0.276, -3.341, -0.534], [1.645, -1.242, -1.45], [-0.585, 0.9, 1.992]]}

Bonds of each atom but hydrogen, with their lengths:
O2: C3 1.353, C4 1.431
C3: O2 1.353, O7 1.200, C12 1.508
C4: O2 1.431, C10 1.528, C20 1.498, H24 1.091
O7: C3 1.200
C10: C4 1.528, O14 1.216, N18 1.347
C12: C3 1.508, H13 1.092, H17 1.087, C23 1.529
O14: C10 1.216
C15: H5 1.080, H6 1.079, C20 1.330
C16: C22 1.207, C23 1.462
N18: H8 1.005, C10 1.347, H19 1.002
C20: C4 1.498, H11 1.081, C15 1.330
C22: H9 1.061, C16 1.207
C23: H1 1.091, C12 1.529, C16 1.462, H21 1.088

Double bonds: C3=O7, C10=O14, C15=C20
Triple bond: C16#C22

SMILES: C#CCCC(=O)O[C@@H](C=C)C(N)=O

Atoms in the order of the SMILES: C22, C16, C23, C12, C3, O7, O2, C4, C20, C15, C10, N18, O14

{"atoms": ["H", "H", "H", "H", "C", "C", "N", "C", "H", "H", "H", "O", "C", "O", "C", "C", "C", "C", "H", "H", "H", "H", "C"],
 "positions": [[-0.367, -2.29, 0.81], [-1.834, 1.455, 0.898], [-3.33, 1.594, -1.067], [-0.02, -1.966, 2.524], [-2.067, 0.384, -2.312], [0.544, 0.17, 1.099], [2.812, 0.967, 0.748], [-0.039, -0.414, -1.281], [1.06, -3.017, 1.582], [3.066, -0.002, 0.774], [3.515, 1.682, 0.737], [1.162, 2.472, 1.167], [-0.88, -0.338, -2.385], [1.258, -1.048, 1.18], [-1.573, 0.948, -0.023], [-0.386, 0.226, -0.093], [1.539, 1.327, 1.021], [-2.41, 1.029, -1.129], [-0.035, 0.33, 2.015], [-2.719, 0.441, -3.172], [0.886, -0.973, -1.332], [-0.608, -0.839, -3.304], [0.428, -2.136, 1.542]]}

Bonds of each atom but hydrogen, with their lengths:
C5: C13 1.391, C18 1.390, H20 1.081
C6: O14 1.414, C16 1.513, C17 1.528, H19 1.095
N7: H10 1.002, H11 1.003, C17 1.351
C8: C13 1.390, C16 1.393, H21 1.082
O12: C17 1.214
C13: C5 1.391, C8 1.390, H22 1.081
O14: C6 1.414, C23 1.416
C15: H2 1.083, C16 1.391, C18 1.389
C16: C6 1.513, C8 1.393, C15 1.391
C17: C6 1.528, N7 1.351, O12 1.214
C18: H3 1.081, C5 1.390, C15 1.389
C23: H1 1.092, H4 1.093, H9 1.085, O14 1.416

Double bond: O12=C17
Aromatic bonds: C5:C13, C5:C18, C8:C13, C8:C16, C15:C16, C15:C18

SMILES: CO[C@@H](C(N)=O)c1ccccc1

Atoms in the order of the SMILES: C23, O14, C6, C17, N7, O12, C16, C8, C13, C5, C18, C15